# Conformers, computed (isolated molecules, atoms numbered as in the SMILES, hydrogens last, machine-learned potential, ±0.4 kJ/mol)

## Clc1ccc([C@@H]2C=CCC[C@@H]2Cl)cc1

conformer  shape              energy above the lowest (kJ/mol)
1          C4-C5-C6-C7 -144°  0.0
2          C4-C5-C6-C7 35°    0.8
3          C4-C5-C6-C7 134°   13.4

## Clc1ccc([C@@H]2C=CCC[C@H]2Cl)cc1

conformer  shape              energy above the lowest (kJ/mol)
1          C4-C5-C6-C7 -132°  0.0
2          C4-C5-C6-C7 30°    0.8

## O=C[C@@H]1C[C@@H](CO)C(=O)O1

conformer  shape                                                                                   energy above the lowest (kJ/mol)
1          O1-C2-C3-C4 -32°; C4-C5-C6-O7 61°; C5-C6-O7-H18 77°                                     0.0
2          O1-C2-C3-C4 -34°; C4-C5-C6-O7 51°; C5-C6-O7-H18 148°                                    6.0
3          O1-C2-C3-C4 -35°; C4-C5-C6-O7 52°; C5-C6-O7-H18 168°                                    6.8
4          O1-C2-C3-C4 -37°; C4-C5-C6-O7 -179°; C5-C6-O7-H18 -47°; hydrogen bond O7-H···O9 2.16 Å  8.2
5          O1-C2-C3-C4 97°; C4-C5-C6-O7 -63°; C5-C6-O7-H18 -176°                                   11.5

## C[Si](C)(C)C[C@@H](N=O)c1ccco1

conformer  shape                                                                        energy above the lowest (kJ/mol)
1          C1-Si2-C5-C6 -173°; Si2-C5-C6-N7 176°; C5-C6-N7-O8 -110°; C5-C6-C9-C10 140°  0.0
2          C1-Si2-C5-C6 71°; Si2-C5-C6-N7 178°; C5-C6-N7-O8 -107°; C5-C6-C9-C10 -64°    3.9
3          C1-Si2-C5-C6 167°; Si2-C5-C6-N7 65°; C5-C6-N7-O8 -119°; C5-C6-C9-C10 147°    9.5
4          C1-Si2-C5-C6 171°; Si2-C5-C6-N7 -66°; C5-C6-N7-O8 -87°; C5-C6-C9-C10 -120°   10.1
5          C1-Si2-C5-C6 51°; Si2-C5-C6-N7 75°; C5-C6-N7-O8 -108°; C5-C6-C9-C10 -81°     14.7

## CCNS(=O)(=O)c1cccc(CN)c1

conformer  shape                                                                                               energy above the lowest (kJ/mol)
1          C1-C2-N3-S4 -172°; C2-N3-S4-O5 51°; N3-S4-C7-C8 91°; C10-C11-C12-N13 44°; C11-C12-N13-H26 66°       0.0
2          C1-C2-N3-S4 172°; C2-N3-S4-O5 176°; N3-S4-C7-C8 -97°; C10-C11-C12-N13 -160°; C11-C12-N13-H26 -174°  0.8
3          C1-C2-N3-S4 -170°; C2-N3-S4-O5 -178°; N3-S4-C7-C8 -94°; C10-C11-C12-N13 124°; C11-C12-N13-H26 -67°  0.8
4          C1-C2-N3-S4 174°; C2-N3-S4-O5 -52°; N3-S4-C7-C8 -98°; C10-C11-C12-N13 127°; C11-C12-N13-H26 173°    1.1
5          C1-C2-N3-S4 -177°; C2-N3-S4-O5 -31°; N3-S4-C7-C8 74°; C10-C11-C12-N13 93°; C11-C12-N13-H26 60°      5.0

## CC(=O)[C@@]12CCCCC[C@@H]1NCC2

conformer  shape              energy above the lowest (kJ/mol)
1          C1-C2-C4-C5 -168°  0.0
2          C1-C2-C4-C5 -105°  5.8
3          C1-C2-C4-C5 61°    9.5
4          C1-C2-C4-C5 71°    13.1